Tautomers (calculated, gas phase, 298.15 K, ±2 kJ/mol)

tautomer A,tautomer B,ΔH (A to B) (kJ/mol),ΔG (A to B) (kJ/mol),B at equilibrium (%)
CC(C)(C)C1=CC(C(=O)O)N=N1,CC(C)(C)c1cc(C(=O)O)[nH]n1,-128.3,-127.4,>99
CC(C)(C)C1=CC(=C(O)O)N=N1,CC(C)(C)c1cc(C(=O)O)[nH]n1,-131.8,-132.5,>99
CC(C)(C)c1cc(C(=O)O)n[nH]1,CC(C)(C)c1cc(C(=O)O)[nH]n1,-4.6,-4.7,87
CC(C)(C)c1cc(C(F)(F)F)[nH]n1,CC(C)(C)c1cc(C(F)(F)F)n[nH]1,-5.0,-5.0,88
CC(C)(C)C1=CC(=C(N)O)N=N1,CC(C)(C)c1cc(C(N)=O)[nH]n1,-104.8,-108.7,>99
CC(C)(C)C1=CC(C(N)=O)N=N1,CC(C)(C)c1cc(C(N)=O)[nH]n1,-112.4,-115.0,>99
CC(C)(C)C1=CC(C(=N)O)N=N1,CC(C)(C)c1cc(C(N)=O)[nH]n1,-169.9,-173.4,>99
CC(C)(C)c1cc(C(N)=O)n[nH]1,CC(C)(C)c1cc(C(N)=O)[nH]n1,3.6,2.1,30
CC(C)(C)c1cc(C2CC2)[nH]n1,CC(C)(C)c1cc(C2CC2)n[nH]1,-1.7,-1.6,66
CC(C)(C)c1cc(CN)[nH]n1,CC(C)(C)c1cc(CN)n[nH]1,5.4,4.1,16
CC(C)(C)c1cc(CO)n[nH]1,CC(C)(C)c1cc(CO)[nH]n1,2.0,2.6,26